## Calculated conformers (isolated molecules, atoms numbered as in the SMILES, hydrogens last, from a machine-learned potential, ±0.4 kJ/mol)

### COCC[C@@H](CC1CC1)C1CC1

{"conformer": "1", "shape": "C1-O2-C3-C4 180°; O2-C3-C4-C5 59°; C3-C4-C5-C6 64°; C4-C5-C6-C7 62°; C5-C6-C7-C8 -163°", "delta_e_kj_per_mol": 0.00}
{"conformer": "2", "shape": "C1-O2-C3-C4 68°; O2-C3-C4-C5 50°; C3-C4-C5-C6 61°; C4-C5-C6-C7 -176°; C5-C6-C7-C8 -91°", "delta_e_kj_per_mol": 4.18}
{"conformer": "3", "shape": "C1-O2-C3-C4 -174°; O2-C3-C4-C5 82°; C3-C4-C5-C6 -178°; C4-C5-C6-C7 -63°; C5-C6-C7-C8 -148°", "delta_e_kj_per_mol": 4.32}
{"conformer": "4", "shape": "C1-O2-C3-C4 -71°; O2-C3-C4-C5 -57°; C3-C4-C5-C6 -50°; C4-C5-C6-C7 -168°; C5-C6-C7-C8 80°", "delta_e_kj_per_mol": 4.98}
{"conformer": "5", "shape": "C1-O2-C3-C4 -174°; O2-C3-C4-C5 84°; C3-C4-C5-C6 178°; C4-C5-C6-C7 -174°; C5-C6-C7-C8 148°", "delta_e_kj_per_mol": 5.50}

### Cc1cccc(Cc2cc3ncnnc3nn2)c1

{"conformer": "1", "shape": "C5-C6-C7-C8 -87°; C6-C7-C8-C9 2°", "delta_e_kj_per_mol": 0.00}
{"conformer": "2", "shape": "C5-C6-C7-C8 108°; C6-C7-C8-C9 -90°", "delta_e_kj_per_mol": 1.76}
{"conformer": "3", "shape": "C5-C6-C7-C8 103°; C6-C7-C8-C9 -93°", "delta_e_kj_per_mol": 1.80}
{"conformer": "4", "shape": "C5-C6-C7-C8 70°; C6-C7-C8-C9 91°", "delta_e_kj_per_mol": 2.39}
{"conformer": "5", "shape": "C5-C6-C7-C8 106°; C6-C7-C8-C9 -65°", "delta_e_kj_per_mol": 3.17}

### CS(=O)(=O)/C=C/C(C=O)C=O

{"conformer": "1", "shape": "C1-S2-C5-C6 -108°; C5-C6-C7-C8 109°; C6-C7-C8-O9 116°; C6-C7-C10-O11 8°", "delta_e_kj_per_mol": 0.00}
{"conformer": "2", "shape": "C1-S2-C5-C6 115°; C5-C6-C7-C8 -29°; C6-C7-C8-O9 66°; C6-C7-C10-O11 105°", "delta_e_kj_per_mol": 0.75}
{"conformer": "3", "shape": "C1-S2-C5-C6 -114°; C5-C6-C7-C8 -111°; C6-C7-C8-O9 109°; C6-C7-C10-O11 60°", "delta_e_kj_per_mol": 1.00}
{"conformer": "4", "shape": "C1-S2-C5-C6 109°; C5-C6-C7-C8 99°; C6-C7-C8-O9 -1°; C6-C7-C10-O11 117°", "delta_e_kj_per_mol": 1.00}
{"conformer": "5", "shape": "C1-S2-C5-C6 -113°; C5-C6-C7-C8 -62°; C6-C7-C8-O9 6°; C6-C7-C10-O11 -114°", "delta_e_kj_per_mol": 1.61}

### CS(=O)(=O)/C=C\C(C=O)C=O

{"conformer": "1", "shape": "C1-S2-C5-C6 -106°; C5-C6-C7-C8 59°; C6-C7-C8-O9 20°; C6-C7-C10-O11 -175°", "delta_e_kj_per_mol": 0.00}
{"conformer": "2", "shape": "C1-S2-C5-C6 115°; C5-C6-C7-C8 81°; C6-C7-C8-O9 118°; C6-C7-C10-O11 4°", "delta_e_kj_per_mol": 4.51}
{"conformer": "3", "shape": "C1-S2-C5-C6 106°; C5-C6-C7-C8 -57°; C6-C7-C8-O9 -25°; C6-C7-C10-O11 33°", "delta_e_kj_per_mol": 9.05}
{"conformer": "4", "shape": "C1-S2-C5-C6 104°; C5-C6-C7-C8 80°; C6-C7-C8-O9 72°; C6-C7-C10-O11 -36°", "delta_e_kj_per_mol": 12.10}